Computed bond dissociation enthalpy by substituent (isolated molecules, 298.15 K, ±0.5 kcal/mol)

| substituent | molecule | product | bond dissociation enthalpy (kcal/mol) |
| --- | --- | --- | --- |
| H | NC(=O)CCC=O | [CH2]CC(N)=O + [CH]=O | 85.2 |
| methyl | CC(=O)CCC(N)=O | C[C]=O + [CH2]CC(N)=O | 85.7 |
| allyl | C=CCC(=O)CCC(N)=O | C=CC[C]=O + [CH2]CC(N)=O | 85.8 |
| 4-(trifluoromethyl)phenyl | NC(=O)CCC(=O)c1ccc(C(F)(F)F)cc1 | [CH2]CC(N)=O + O=[C]c1ccc(C(F)(F)F)cc1 | 86.9 |
| amino | NC(=O)CCC(N)=O | N[C]=O + [CH2]CC(N)=O | 90.0 |
| hydroxy | NC(=O)CCC(=O)O | [CH2]CC(N)=O + O=[C]O | 94.4 |

| substituent | molecule | product | bond dissociation enthalpy (kcal/mol) |
| --- | --- | --- | --- |
| dimethylphosphino | CP(C)CCCCCl | [CH2]CP(C)C + [CH2]CCl | 87.5 |
| bromo | ClCCCCBr | [CH2]CCl + [CH2]CBr | 87.6 |
| H | CCCCCl | [CH2]C + [CH2]CCl | 88.6 |
| cyclopropyl | ClCCCCC1CC1 | [CH2]CCl + [CH2]CC1CC1 | 89.1 |
| chloromethyl | ClCCCCCCl | [CH2]CCl + [CH2]CCCl | 89.1 |
| fluoromethyl | FCCCCCCl | [CH2]CCF + [CH2]CCl | 89.2 |
| hydroxymethyl | OCCCCCCl | [CH2]CCO + [CH2]CCl | 89.2 |
| oxiranyl | ClCCCCC1CO1 | [CH2]CCl + [CH2]CC1CO1 | 89.3 |
| chloro | ClCCCCCl | [CH2]CCl + [CH2]CCl | 89.4 |
| carbamoyl | NC(=O)CCCCCl | [CH2]CC(N)=O + [CH2]CCl | 89.9 |
| methoxy | COCCCCCl | [CH2]COC + [CH2]CCl | 90.4 |
| phenoxy | ClCCCCOc1ccccc1 | [CH2]CCl + [CH2]COc1ccccc1 | 90.7 |

| substituent | molecule | product | bond dissociation enthalpy (kcal/mol) |
| --- | --- | --- | --- |
| methylthio | CCC(NC(=O)c1ccccc1)SC | CCC([N]C(=O)c1ccccc1)SC + [H] | 104.2 |
| amino | CCC(N)NC(=O)c1ccccc1 | CCC(N)[N]C(=O)c1ccccc1 + [H] | 104.6 |
| ethyl | CCC(CC)NC(=O)c1ccccc1 | CCC(CC)[N]C(=O)c1ccccc1 + [H] | 105.6 |
| H | CCCNC(=O)c1ccccc1 | CCC[N]C(=O)c1ccccc1 + [H] | 105.8 |
| trifluoromethyl | CCC(NC(=O)c1ccccc1)C(F)(F)F | CCC([N]C(=O)c1ccccc1)C(F)(F)F + [H] | 107.1 |
| ethynyl | C#CC(CC)NC(=O)c1ccccc1 | C#CC(CC)[N]C(=O)c1ccccc1 + [H] | 107.6 |
| hydroxy | CCC(O)NC(=O)c1ccccc1 | CCC(O)[N]C(=O)c1ccccc1 + [H] | 107.7 |
| acetoxy | CCC(NC(=O)c1ccccc1)OC(C)=O | CCC([N]C(=O)c1ccccc1)OC(C)=O + [H] | 108.0 |
| carboxy | CCC(NC(=O)c1ccccc1)C(=O)O | CCC([N]C(=O)c1ccccc1)C(=O)O + [H] | 108.1 |
| methoxycarbonyl | CCC(NC(=O)c1ccccc1)C(=O)OC | CCC([N]C(=O)c1ccccc1)C(=O)OC + [H] | 108.8 |
| acetamido | CCC(NC(C)=O)NC(=O)c1ccccc1 | CCC([N]C(=O)c1ccccc1)NC(C)=O + [H] | 108.9 |
| nitro | CCC(NC(=O)c1ccccc1)[N+](=O)[O-] | CCC([N]C(=O)c1ccccc1)[N+](=O)[O-] + [H] | 109.2 |